# Electron affinities of radicals, calculated (gas phase, 298.15 K, ±2 kJ/mol)

radical: anion; electron affinity (kJ/mol)
COC=C(C)[CH]C(C)=O: COC=C(C)[CH-]C(C)=O; 167.9
[CH2]C(=O)NC(C)=CCC: [CH2-]C(=O)NC(C)=CCC; 175.5
[CH2]C(=O)CC(C)=COC: [CH2-]C(=O)CC(C)=COC; 179.6
CCC(C)=CCC[O]: CCC(C)=CCC[O-]; 193.8
CCC=C(C)[N]C(C)=O: CCC=C(C)[N-]C(C)=O; 218.1
COC=C(C)B([O])O: COC=C(C)B([O-])O; 297.6